Bond dissociation enthalpies, calculated (isolated molecules, 298.15 K, machine-learned potential, ±2 kJ/mol)

**NC(=O)CC(=O)NCc1ccccc1**

bond: radicals formed | bond dissociation enthalpy (kJ/mol)
N-H: [NH]C(=O)CC(=O)NCc1ccccc1 + [H] | 477.4
C-H: NC(=O)CC(=O)NCc1cc[c]cc1 + [H] | 471.6
C-H: NC(=O)CC(=O)NCc1c[c]ccc1 + [H] | 470.4
C-H: NC(=O)CC(=O)NCc1[c]cccc1 + [H] | 469.7
N-H: NC(=O)CC(=O)[N]Cc1ccccc1 + [H] | 455.8
C-N: [NH2] + O=[C]CC(=O)NCc1ccccc1 | 423.6
C-N: NC(=O)C[C]=O + [NH]Cc1ccccc1 | 417.9
C-C: [CH2]NC(=O)CC(N)=O + [c]1ccccc1 | 400.2
C-H: NC(=O)[CH]C(=O)NCc1ccccc1 + [H] | 388.1
C-C: [CH2]C(N)=O + O=[C]NCc1ccccc1 | 362.8
C-C: N[C]=O + [CH2]C(=O)NCc1ccccc1 | 359.4
C-N: [NH]C(=O)CC(N)=O + [CH2]c1ccccc1 | 359.2
C-H: NC(=O)CC(=O)N[CH]c1ccccc1 + [H] | 341.1

**NC(=O)CNC(=O)CBr**

N-H: [NH]C(=O)CNC(=O)CBr + [H] | 476.0
N-H: NC(=O)C[N]C(=O)CBr + [H] | 463.0
C-N: [NH2] + O=[C]CNC(=O)CBr | 426.8
C-N: [NH]CC(N)=O + O=[C]CBr | 404.5
C-N: [CH2]C(N)=O + [NH]C(=O)CBr | 402.2
C-H: NC(=O)CNC(=O)[CH]Br + [H] | 393.8
C-C: NC(=O)CN[C]=O + [CH2]Br | 365.7
C-H: NC(=O)[CH]NC(=O)CBr + [H] | 359.4
C-C: N[C]=O + [CH2]NC(=O)CBr | 342.9
C-Br: [CH2]C(=O)NCC(N)=O + [Br] | 274.8

**NC(=O)CNC(=O)CC(F)(F)F**

C-F: NC(=O)CNC(=O)C[C](F)F + [F] | 529.0
N-H: [NH]C(=O)CNC(=O)CC(F)(F)F + [H] | 476.4
N-H: NC(=O)C[N]C(=O)CC(F)(F)F + [H] | 460.4
C-N: [NH2] + O=[C]CNC(=O)CC(F)(F)F | 423.7
C-H: NC(=O)CNC(=O)[CH]C(F)(F)F + [H] | 419.4
C-N: [NH]CC(N)=O + O=[C]CC(F)(F)F | 406.5
C-N: [CH2]C(N)=O + [NH]C(=O)CC(F)(F)F | 399.2
C-C: [CH2]C(=O)NCC(N)=O + F[C](F)F | 394.5
C-C: NC(=O)CN[C]=O + [CH2]C(F)(F)F | 371.6
C-H: NC(=O)[CH]NC(=O)CC(F)(F)F + [H] | 358.0
C-C: N[C]=O + [CH2]NC(=O)CC(F)(F)F | 343.5

**NC(=O)CNC(=O)CC1CC1**

N-H: [NH]C(=O)CNC(=O)CC1CC1 + [H] | 477.0
C-H: NC(=O)CNC(=O)CC1[CH]C1 + [H] | 456.1
N-H: NC(=O)C[N]C(=O)CC1CC1 + [H] | 454.9
C-H: NC(=O)CNC(=O)C[C]1CC1 + [H] | 444.1
C-N: [NH2] + O=[C]CNC(=O)CC1CC1 | 425.6
C-N: [NH]CC(N)=O + O=[C]CC1CC1 | 402.4
C-C: [CH2]C(=O)NCC(N)=O + [CH]1CC1 | 397.0
C-N: [CH2]C(N)=O + [NH]C(=O)CC1CC1 | 394.9
C-H: NC(=O)CNC(=O)[CH]C1CC1 + [H] | 378.1
C-C: NC(=O)CN[C]=O + [CH2]C1CC1 | 360.4
C-H: NC(=O)[CH]NC(=O)CC1CC1 + [H] | 351.3
C-C: N[C]=O + [CH2]NC(=O)CC1CC1 | 342.3

**NC(=O)CNC(=O)CCc1ccccc1**

N-H: [NH]C(=O)CNC(=O)CCc1ccccc1 + [H] | 482.1
C-H: NC(=O)CNC(=O)CCc1cc[c]cc1 + [H] | 473.2
C-H: NC(=O)CNC(=O)CCc1c[c]ccc1 + [H] | 472.0
C-H: NC(=O)CNC(=O)CCc1[c]cccc1 + [H] | 471.3
N-H: NC(=O)C[N]C(=O)CCc1ccccc1 + [H] | 457.2
C-C: [CH2]CC(=O)NCC(N)=O + [c]1ccccc1 | 436.4
C-N: [NH2] + O=[C]CNC(=O)CCc1ccccc1 | 426.4
C-N: [NH]CC(N)=O + O=[C]CCc1ccccc1 | 408.5
C-N: [CH2]C(N)=O + [NH]C(=O)CCc1ccccc1 | 400.0
C-H: NC(=O)CNC(=O)[CH]Cc1ccccc1 + [H] | 398.4
C-C: NC(=O)CN[C]=O + [CH2]Cc1ccccc1 | 382.1
C-H: NC(=O)CNC(=O)C[CH]c1ccccc1 + [H] | 374.4
C-H: NC(=O)[CH]NC(=O)CCc1ccccc1 + [H] | 359.3
C-C: N[C]=O + [CH2]NC(=O)CCc1ccccc1 | 348.0
C-C: [CH2]C(=O)NCC(N)=O + [CH2]c1ccccc1 | 317.1

**NC(=O)CNC(=O)CF**

N-H: [NH]C(=O)CNC(=O)CF + [H] | 476.4
N-H: NC(=O)C[N]C(=O)CF + [H] | 472.5
C-F: [CH2]C(=O)NCC(N)=O + [F] | 451.9
C-N: [NH2] + O=[C]CNC(=O)CF | 424.6
C-N: [NH]CC(N)=O + O=[C]CF | 415.5
C-N: [CH2]C(N)=O + [NH]C(=O)CF | 410.2
C-H: NC(=O)CNC(=O)[CH]F + [H] | 399.2
C-C: NC(=O)CN[C]=O + [CH2]F | 376.5
C-H: NC(=O)[CH]NC(=O)CF + [H] | 359.4
C-C: N[C]=O + [CH2]NC(=O)CF | 343.1

**NC(=O)CNC(=O)CO**

N-H: [NH]C(=O)CNC(=O)CO + [H] | 474.5
N-H: NC(=O)C[N]C(=O)CO + [H] | 457.3
O-H: NC(=O)CNC(=O)C[O] + [H] | 441.6
C-N: [NH2] + O=[C]CNC(=O)CO | 424.9
C-N: [NH]CC(N)=O + O=[C]CO | 410.0
C-N: [CH2]C(N)=O + [NH]C(=O)CO | 396.1
C-O: [CH2]C(=O)NCC(N)=O + [OH] | 381.7
C-C: NC(=O)CN[C]=O + [CH2]O | 362.6
C-H: NC(=O)[CH]NC(=O)CO + [H] | 356.1
C-H: NC(=O)CNC(=O)[CH]O + [H] | 354.0
C-C: N[C]=O + [CH2]NC(=O)CO | 344.1

**NC(=O)CNC(=O)COc1ccccc1**

N-H: [NH]C(=O)CNC(=O)COc1ccccc1 + [H] | 476.8
C-H: NC(=O)CNC(=O)COc1cc[c]cc1 + [H] | 476.4
C-H: NC(=O)CNC(=O)COc1[c]cccc1 + [H] | 472.5
C-H: NC(=O)CNC(=O)COc1c[c]ccc1 + [H] | 472.1
N-H: NC(=O)C[N]C(=O)COc1ccccc1 + [H] | 460.3
C-N: [NH2] + O=[C]CNC(=O)COc1ccccc1 | 425.4
C-O: NC(=O)CNC(=O)C[O] + [c]1ccccc1 | 424.4
C-N: [NH]CC(N)=O + O=[C]COc1ccccc1 | 415.5
C-N: [CH2]C(N)=O + [NH]C(=O)COc1ccccc1 | 409.2
C-H: NC(=O)CNC(=O)[CH]Oc1ccccc1 + [H] | 380.7
C-C: NC(=O)CN[C]=O + [CH2]Oc1ccccc1 | 364.8
C-H: NC(=O)[CH]NC(=O)COc1ccccc1 + [H] | 358.4
C-C: N[C]=O + [CH2]NC(=O)COc1ccccc1 | 344.0
C-O: [CH2]C(=O)NCC(N)=O + [O]c1ccccc1 | 265.2